Computed conformers of CC(=O)N[C@H]1CNC[C@H]2CC[C@@H](N)[C@@H]2C1 (isolated molecules, atoms numbered as in the SMILES, hydrogens last, ±0.1 kcal/mol):

| conformer | shape | ΔE (kcal/mol) |
| --- | --- | --- |
| 1 | C1-C2-N4-C5 176°; C2-N4-C5-C6 158°; C11-C12-N13-H32 -66° | 0.00 |
| 2 | C1-C2-N4-C5 178°; C2-N4-C5-C6 157°; C11-C12-N13-H32 -179° | 0.06 |
| 3 | C1-C2-N4-C5 176°; C2-N4-C5-C6 72°; C11-C12-N13-H32 45° | 1.99 |
| 4 | C1-C2-N4-C5 174°; C2-N4-C5-C6 159°; C11-C12-N13-H32 -60° | 2.52 |
| 5 | C1-C2-N4-C5 -10°; C2-N4-C5-C6 153°; C11-C12-N13-H32 55° | 3.19 |